Computed conformers of C=C(C)CCCc1ccc([N+](=O)[O-])cc1 (isolated molecules, atoms numbered as in the SMILES, hydrogens last, from a machine-learned potential, ±0.004 eV)

conformer,shape,relative energy (eV)
1,C1-C2-C4-C5 -123°; C2-C4-C5-C6 60°; C4-C5-C6-C7 63°; C5-C6-C7-C8 67°; C9-C10-N11-O12 180°,0.000
2,C1-C2-C4-C5 118°; C2-C4-C5-C6 -59°; C4-C5-C6-C7 -178°; C5-C6-C7-C8 88°; C9-C10-N11-O12 -180°,0.022
3,C1-C2-C4-C5 2°; C2-C4-C5-C6 179°; C4-C5-C6-C7 63°; C5-C6-C7-C8 71°; C9-C10-N11-O12 180°,0.036
4,C1-C2-C4-C5 0°; C2-C4-C5-C6 -180°; C4-C5-C6-C7 180°; C5-C6-C7-C8 89°; C9-C10-N11-O12 0°,0.037
5,C1-C2-C4-C5 15°; C2-C4-C5-C6 67°; C4-C5-C6-C7 59°; C5-C6-C7-C8 -101°; C9-C10-N11-O12 0°,0.037